Computed conformers (gas phase, atoms numbered as in the SMILES, hydrogens last, ±0.004 eV)

**CS[C@@H]1C[C@@H]2SC[C@@](Cl)([Si](C)(C)C)C[C@@]2(Nc2ccoc2)N1**

conformer: shape | energy above the lowest (eV)
1: C1-S2-C3-C4 57°; C7-C8-Si10-C11 61°; C14-C15-N16-C17 60°; C15-N16-C17-C18 -169°; C4 on C5 equatorial; Cl9 on C8 axial; Si10 on C8 equatorial; N16 on C15 axial; N22 on C15 equatorial | 0.000
2: C1-S2-C3-C4 65°; C7-C8-Si10-C11 64°; C14-C15-N16-C17 59°; C15-N16-C17-C18 -153°; C4 on C5 equatorial; Cl9 on C8 axial; Si10 on C8 equatorial; N16 on C15 axial; N22 on C15 equatorial | 0.038
3: C1-S2-C3-C4 -164°; C7-C8-Si10-C11 -178°; C14-C15-N16-C17 61°; C15-N16-C17-C18 -172°; C4 on C5 equatorial; Cl9 on C8 axial; Si10 on C8 equatorial; N16 on C15 axial; N22 on C15 equatorial | 0.052
4: C1-S2-C3-C4 58°; C7-C8-Si10-C11 -178°; C14-C15-N16-C17 58°; C15-N16-C17-C18 18°; C4 on C5 equatorial; Cl9 on C8 axial; Si10 on C8 equatorial; N16 on C15 axial; N22 on C15 equatorial | 0.076
5: C1-S2-C3-C4 -86°; C7-C8-Si10-C11 -177°; C14-C15-N16-C17 60°; C15-N16-C17-C18 -171°; C4 on C5 equatorial; Cl9 on C8 axial; Si10 on C8 equatorial; N16 on C15 axial; N22 on C15 equatorial | 0.092

**COC(=O)N(c1nnon1)[C@@H]1C[C@@](C)(S)C[C@@H]2CCN[C@H]21**

1: C1-O2-C3-O4 -1°; O2-C3-N5-C6 2°; C3-N5-C6-N7 -85°; C3-N5-C11-C12 -99°; C12-C13-S15-H31 -62°; N5 on C11 equatorial; C14 on C13 equatorial; S15 on C13 axial; C18 on C17 equatorial; N20 on C21 equatorial | 0.000
2: C1-O2-C3-O4 0°; O2-C3-N5-C6 -3°; C3-N5-C6-N7 -109°; C3-N5-C11-C12 -153°; C12-C13-S15-H31 -67°; N5 on C11 equatorial; C14 on C13 equatorial; S15 on C13 axial; C18 on C17 equatorial; N20 on C21 equatorial | 0.034
3: C1-O2-C3-O4 -2°; O2-C3-N5-C6 2°; C3-N5-C6-N7 -56°; C3-N5-C11-C12 70°; C12-C13-S15-H31 -180°; N5 on C11 equatorial; C14 on C13 equatorial; S15 on C13 axial; C18 on C17 equatorial; N20 on C21 equatorial | 0.052
4: C1-O2-C3-O4 4°; O2-C3-N5-C6 10°; C3-N5-C6-N7 50°; C3-N5-C11-C12 61°; C12-C13-S15-H31 -64°; N5 on C11 equatorial; C14 on C13 equatorial; S15 on C13 axial; C18 on C17 equatorial; N20 on C21 equatorial | 0.094
5: C1-O2-C3-O4 7°; O2-C3-N5-C6 24°; C3-N5-C6-N7 32°; C3-N5-C11-C12 55°; C12-C13-S15-H31 58°; N5 on C11 equatorial; C14 on C13 equatorial; S15 on C13 axial; C18 on C17 equatorial; N20 on C21 equatorial | 0.139

**COC(=O)N(c1nnon1)[C@@H]1C[C@@](C)(S)C[C@H]2CCN[C@@H]21**

1: C1-O2-C3-O4 1°; O2-C3-N5-C6 8°; C3-N5-C6-N7 112°; C3-N5-C11-C12 70°; C12-C13-S15-H31 -59° | 0.000
2: C1-O2-C3-O4 0°; O2-C3-N5-C6 7°; C3-N5-C6-N7 -64°; C3-N5-C11-C12 69°; C12-C13-S15-H31 -179° | 0.008
3: C1-O2-C3-O4 1°; O2-C3-N5-C6 -7°; C3-N5-C6-N7 68°; C3-N5-C11-C12 -161°; C12-C13-S15-H31 -176° | 0.012
4: C1-O2-C3-O4 -8°; O2-C3-N5-C6 -177°; C3-N5-C6-N7 104°; C3-N5-C11-C12 77°; C12-C13-S15-H31 -59° | 0.090
5: C1-O2-C3-O4 4°; O2-C3-N5-C6 15°; C3-N5-C6-N7 -136°; C3-N5-C11-C12 58°; C12-C13-S15-H31 76° | 0.158

**O=C[C@@H](O)/C=C/C(=O)CCO**

1: O1-C2-C3-O4 2°; C2-C3-O4-H14 -3°; C2-C3-C5-C6 -121°; C5-C6-C7-O8 0°; C6-C7-C9-C10 -176°; hydrogen bond O4-H···O1 2.03 Å; hydrogen bond O11-H···O8 2.15 Å | 0.000
2: O1-C2-C3-O4 0°; C2-C3-O4-H14 -3°; C2-C3-C5-C6 101°; C5-C6-C7-O8 178°; C6-C7-C9-C10 -177°; hydrogen bond O4-H···O1 2.04 Å; hydrogen bond O11-H···O8 2.17 Å | 0.033
3: O1-C2-C3-O4 0°; C2-C3-O4-H14 -1°; C2-C3-C5-C6 102°; C5-C6-C7-O8 2°; C6-C7-C9-C10 -178°; hydrogen bond O4-H···O1 2.04 Å; hydrogen bond O11-H···O8 2.17 Å | 0.062
4: O1-C2-C3-O4 1°; C2-C3-O4-H14 -1°; C2-C3-C5-C6 -117°; C5-C6-C7-O8 -166°; C6-C7-C9-C10 -101°; hydrogen bond O4-H···O1 2.04 Å | 0.135
5: O1-C2-C3-O4 1°; C2-C3-O4-H14 -3°; C2-C3-C5-C6 -120°; C5-C6-C7-O8 -1°; C6-C7-C9-C10 180°; hydrogen bond O4-H···O1 2.04 Å | 0.140

**O=C[C@@H](O)/C=C\C(=O)CCO**

1: O1-C2-C3-O4 0°; C2-C3-O4-H14 -2°; C2-C3-C5-C6 82°; C5-C6-C7-O8 -17°; C6-C7-C9-C10 178°; hydrogen bond O4-H···O1 2.02 Å; hydrogen bond O11-H···O8 2.18 Å | 0.000
2: O1-C2-C3-O4 0°; C2-C3-O4-H14 -1°; C2-C3-C5-C6 84°; C5-C6-C7-O8 -21°; C6-C7-C9-C10 97°; hydrogen bond O4-H···O1 2.02 Å | 0.101
3: O1-C2-C3-O4 -1°; C2-C3-O4-H14 -1°; C2-C3-C5-C6 84°; C5-C6-C7-O8 -21°; C6-C7-C9-C10 -128°; hydrogen bond O4-H···O1 2.01 Å | 0.117
4: O1-C2-C3-O4 1°; C2-C3-O4-H14 -3°; C2-C3-C5-C6 84°; C5-C6-C7-O8 -22°; C6-C7-C9-C10 -132°; hydrogen bond O4-H···O1 2.01 Å | 0.156
5: O1-C2-C3-O4 -151°; C2-C3-O4-H14 -166°; C2-C3-C5-C6 177°; C5-C6-C7-O8 12°; C6-C7-C9-C10 178°; hydrogen bond O4-H···O8 1.89 Å | 0.169

**CN(C[C@@H]([C@@H]1N[C@@H]1C(=O)Cl)S(C)(=O)=O)C(F)F**

1: C1-N2-C3-C4 -115°; N2-C3-C4-C5 70°; C3-C4-C5-N6 -79°; N6-C7-C8-O9 -18°; C3-C4-S11-C12 72° | 0.000
2: C1-N2-C3-C4 -80°; N2-C3-C4-C5 154°; C3-C4-C5-N6 -79°; N6-C7-C8-O9 -22°; C3-C4-S11-C12 65° | 0.007
3: C1-N2-C3-C4 83°; N2-C3-C4-C5 71°; C3-C4-C5-N6 -78°; N6-C7-C8-O9 -18°; C3-C4-S11-C12 71° | 0.047
4: C1-N2-C3-C4 -66°; N2-C3-C4-C5 -173°; C3-C4-C5-N6 -77°; N6-C7-C8-O9 -17°; C3-C4-S11-C12 -40° | 0.076
5: C1-N2-C3-C4 -130°; N2-C3-C4-C5 69°; C3-C4-C5-N6 -69°; N6-C7-C8-O9 -16°; C3-C4-S11-C12 171° | 0.104